**Isomers, calculated (gas phase, 298.15 K)**

**C11H11NO2S2 (±3 kJ/mol)**

{"isomer": "CS(=O)(=O)c1nc(Cc2ccccc2)cs1", "enthalpy_above_the_lowest_of_these_kj_per_mol": 0}
{"isomer": "C[S@@](=O)CC(=S)OCc1ccc(C#N)cc1", "enthalpy_above_the_lowest_of_these_kj_per_mol": 80}
{"isomer": "CC#CCSSCc1ccc([N+](=O)[O-])cc1", "enthalpy_above_the_lowest_of_these_kj_per_mol": 341}

**C11H12OS (±2 kJ/mol)**

{"isomer": "Cc1ccc(C2=C[C@@H]2[S@@](C)=O)cc1", "enthalpy_above_the_lowest_of_these_kj_per_mol": 223}
{"isomer": "CC(=O)C(=S)CCc1ccccc1", "enthalpy_above_the_lowest_of_these_kj_per_mol": 0}
{"isomer": "CS[C@@H]1[C@H]2[C@H](Oc3ccccc3)[C@@H]12", "enthalpy_above_the_lowest_of_these_kj_per_mol": 218}
{"isomer": "O=C[C@@H]1C=CCC[C@H]1c1cccs1", "enthalpy_above_the_lowest_of_these_kj_per_mol": 28}

**C10H11NO3 (±1 kJ/mol)**

{"isomer": "O=C(O)C/C=N\\COc1ccccc1", "enthalpy_above_the_lowest_of_these_kj_per_mol": 17}
{"isomer": "O=C(O)C/C=N/COc1ccccc1", "enthalpy_above_the_lowest_of_these_kj_per_mol": 0}

**C4H6ClF3 (±1.5 kJ/mol)**

{"isomer": "FC(F)(F)CCCCl", "enthalpy_above_the_lowest_of_these_kj_per_mol": 2}
{"isomer": "CC[C@@H](Cl)C(F)(F)F", "enthalpy_above_the_lowest_of_these_kj_per_mol": 13}
{"isomer": "C[C@@H](Cl)CC(F)(F)F", "enthalpy_above_the_lowest_of_these_kj_per_mol": 0}
{"isomer": "FC(F)CC[C@@H](F)Cl", "enthalpy_above_the_lowest_of_these_kj_per_mol": 53}
{"isomer": "FC(F)[C@@H](F)CCCl", "enthalpy_above_the_lowest_of_these_kj_per_mol": 64}
{"isomer": "C[C@@H](CCl)C(F)(F)F", "enthalpy_above_the_lowest_of_these_kj_per_mol": 3}
{"isomer": "FCC[C@@H](Cl)C(F)F", "enthalpy_above_the_lowest_of_these_kj_per_mol": 67}

**C12H18ClN3O3 (±1.2 kJ/mol)**

{"isomer": "COCO[C@@H]1CC[C@@]2(Cl)[C@@H](CCN2C#N)[C@@H]1/C=N\\O", "enthalpy_above_the_lowest_of_these_kj_per_mol": 1}
{"isomer": "COCO[C@@H]1CC[C@@]2(Cl)[C@@H](CCN2C#N)[C@@H]1/C=N/O", "enthalpy_above_the_lowest_of_these_kj_per_mol": 0}
{"isomer": "COCO[C@@H]1CC[C@@]2(Cl)[C@@H](CCN2C#N)[C@H]1/C=N\\O", "enthalpy_above_the_lowest_of_these_kj_per_mol": 20}
{"isomer": "COCO[C@@H]1CC[C@@]2(Cl)[C@@H](CCN2C#N)[C@H]1/C=N/O", "enthalpy_above_the_lowest_of_these_kj_per_mol": 13}

**C9H15FS2 (±0.9 kJ/mol)**

{"isomer": "CS[C@@]1(F)CC[C@@H]2CSC[C@H]2C1", "enthalpy_above_the_lowest_of_these_kj_per_mol": 0}
{"isomer": "CS[C@@]1(F)CC[C@H]2CSC[C@@H]2C1", "enthalpy_above_the_lowest_of_these_kj_per_mol": 0}
{"isomer": "CS[C@@]1(F)CC[C@H]2CSC[C@H]2C1", "enthalpy_above_the_lowest_of_these_kj_per_mol": 3}
{"isomer": "CS[C@@]1(F)CC[C@@H]2CSC[C@@H]2C1", "enthalpy_above_the_lowest_of_these_kj_per_mol": 3}

**C8H13NO2 (±0.9 kJ/mol)**

{"isomer": "COC(=O)C/C=N/CC1CC1", "enthalpy_above_the_lowest_of_these_kj_per_mol": 0}
{"isomer": "COC(=O)C/C=N\\CC1CC1", "enthalpy_above_the_lowest_of_these_kj_per_mol": 14}

**C9H10ClN3O2S (±1.1 kJ/mol)**

{"isomer": "Nc1ccc(/C=N/O)c(SCCl)c1/C=N\\O", "enthalpy_above_the_lowest_of_these_kj_per_mol": 10}
{"isomer": "Nc1ccc(/C=N\\O)c(SCCl)c1/C=N/O", "enthalpy_above_the_lowest_of_these_kj_per_mol": 10}
{"isomer": "Nc1ccc(/C=N\\O)c(SCCl)c1/C=N\\O", "enthalpy_above_the_lowest_of_these_kj_per_mol": 19}
{"isomer": "Nc1ccc(/C=N/O)c(SCCl)c1/C=N/O", "enthalpy_above_the_lowest_of_these_kj_per_mol": 0}